Computed conformers (gas phase, atoms numbered as in the SMILES, hydrogens last, from a machine-learned potential, ±0.4 kJ/mol)

**CN(CO)[C@H]1CC[C@@H](CCCc2ccccc2)[C@@]2(Cl)S[C@H](N)O[C@H]12**

| conformer | shape | relative energy (kJ/mol) |
| --- | --- | --- |
| 1 | C1-N2-C3-O4 -75°; N2-C3-O4-H30 -55°; C1-N2-C5-C6 32°; C7-C8-C9-C10 -60°; C8-C9-C10-C11 -169°; N2 on C5 equatorial; C9 on C8 axial; Cl19 on C18 axial; S20 on C18 equatorial; O23 on C24 equatorial | 0.00 |
| 2 | C1-N2-C3-O4 -75°; N2-C3-O4-H30 -60°; C1-N2-C5-C6 32°; C7-C8-C9-C10 -69°; C8-C9-C10-C11 -60°; N2 on C5 equatorial; C9 on C8 axial; Cl19 on C18 axial; S20 on C18 equatorial; O23 on C24 equatorial | 3.77 |
| 3 | C1-N2-C3-O4 66°; N2-C3-O4-H30 82°; C1-N2-C5-C6 -44°; C7-C8-C9-C10 63°; C8-C9-C10-C11 -177°; N2 on C5 equatorial; C9 on C8 axial; Cl19 on C18 axial; S20 on C18 equatorial; O23 on C24 equatorial | 10.77 |
| 4 | C1-N2-C3-O4 -155°; N2-C3-O4-H30 55°; C1-N2-C5-C6 76°; C7-C8-C9-C10 -155°; C8-C9-C10-C11 -179° | 12.03 |
| 5 | C1-N2-C3-O4 68°; N2-C3-O4-H30 -73°; C1-N2-C5-C6 166°; C7-C8-C9-C10 -58°; C8-C9-C10-C11 -175° | 12.18 |

**N#Cc1ccc([C@](N)(O)CCN)cc1**

| conformer | shape | relative energy (kJ/mol) |
| --- | --- | --- |
| 1 | C5-C6-C7-N8 -50°; C6-C7-N8-H17 -60°; C6-C7-O9-H19 -88°; C6-C7-C10-C11 61°; C7-C10-C11-N12 64°; hydrogen bond O9-H···N12 1.88 Å | 0.00 |
| 2 | C5-C6-C7-N8 139°; C6-C7-N8-H17 -174°; C6-C7-O9-H19 -162°; C6-C7-C10-C11 -176°; C7-C10-C11-N12 -60°; hydrogen bond O9-H···N12 1.93 Å | 2.91 |
| 3 | C5-C6-C7-N8 122°; C6-C7-N8-H17 -68°; C6-C7-O9-H19 -158°; C6-C7-C10-C11 180°; C7-C10-C11-N12 -64°; hydrogen bond O9-H···N12 1.86 Å | 9.97 |
| 4 | C5-C6-C7-N8 -57°; C6-C7-N8-H17 -58°; C6-C7-O9-H19 -67°; C6-C7-C10-C11 92°; C7-C10-C11-N12 -43°; hydrogen bond O9-H···N12 2.03 Å | 15.94 |
| 5 | C5-C6-C7-N8 -64°; C6-C7-N8-H17 33°; C6-C7-O9-H19 -88°; C6-C7-C10-C11 59°; C7-C10-C11-N12 64°; hydrogen bond O9-H···N12 1.88 Å | 16.27 |

**O=C(Nc1c[nH]nn1)[C@H]1CN(CCCc2ccncn2)CCCS1**

| conformer | shape | relative energy (kJ/mol) |
| --- | --- | --- |
| 1 | O1-C2-N3-C4 1°; C2-N3-C4-C5 -1°; O1-C2-C9-C10 57°; C10-N11-C12-C13 -153°; N11-C12-C13-C14 62° | 0.00 |
| 2 | O1-C2-N3-C4 -3°; C2-N3-C4-C5 4°; O1-C2-C9-C10 1°; C10-N11-C12-C13 75°; N11-C12-C13-C14 -177° | 9.15 |
| 3 | O1-C2-N3-C4 2°; C2-N3-C4-C5 0°; O1-C2-C9-C10 91°; C10-N11-C12-C13 -64°; N11-C12-C13-C14 -49° | 10.42 |
| 4 | O1-C2-N3-C4 175°; C2-N3-C4-C5 48°; O1-C2-C9-C10 -40°; C10-N11-C12-C13 100°; N11-C12-C13-C14 -70° | 11.65 |
| 5 | O1-C2-N3-C4 -3°; C2-N3-C4-C5 2°; O1-C2-C9-C10 -21°; C10-N11-C12-C13 -170°; N11-C12-C13-C14 55° | 16.24 |

**COc1ccc([SiH2]OCNC(C)=O)cc1**

| conformer | shape | relative energy (kJ/mol) |
| --- | --- | --- |
| 1 | C1-O2-C3-C4 -179°; C5-C6-Si7-O8 -58°; C6-Si7-O8-C9 -73°; Si7-O8-C9-N10 71°; O8-C9-N10-C11 -90° | 0.00 |
| 2 | C1-O2-C3-C4 0°; C5-C6-Si7-O8 -57°; C6-Si7-O8-C9 -73°; Si7-O8-C9-N10 70°; O8-C9-N10-C11 -89° | 1.26 |
| 3 | C1-O2-C3-C4 -180°; C5-C6-Si7-O8 -67°; C6-Si7-O8-C9 -55°; Si7-O8-C9-N10 79°; O8-C9-N10-C11 88° | 10.94 |
| 4 | C1-O2-C3-C4 2°; C5-C6-Si7-O8 -72°; C6-Si7-O8-C9 -56°; Si7-O8-C9-N10 77°; O8-C9-N10-C11 88° | 11.39 |
| 5 | C1-O2-C3-C4 -1°; C5-C6-Si7-O8 104°; C6-Si7-O8-C9 -61°; Si7-O8-C9-N10 161°; O8-C9-N10-C11 -77° | 17.06 |